## Bonds broken and formed (computed, isolated molecules, 298.15 K, bond dissociation enthalpies in kcal/mol, ±0.6 kcal/mol)

FC(F)C(Br)Cc1ccncc1 + water (O) -> OC(Br)Cc1ccncc1 + FCF; broken C-C in FC(F)C(Br)Cc1ccncc1 92.3, O-H in water (O) 118.6; formed C-O in OC(Br)Cc1ccncc1 97.2, C-H in FCF 101.6; ΔH 210.9 - 198.8 = 12.1 kcal/mol

Clc1ccc(C(Br)CC2CC2)cc1 + hydrogen bromide (Br) -> Clc1ccc(C(Br)C(Br)C2CC2)cc1 + hydrogen ([H][H]); broken C-H in Clc1ccc(C(Br)CC2CC2)cc1 95.1, Br-H in hydrogen bromide (Br) 87.2; formed C-Br in Clc1ccc(C(Br)C(Br)C2CC2)cc1 65.4, H-H in hydrogen ([H][H]) 104.1; ΔH 182.3 - 169.5 = 12.8 kcal/mol